# Calculated electron affinities of radicals (isolated molecules, 298.15 K, from a machine-learned potential, ±2 kJ/mol)

radical: anion | electron affinity (kJ/mol)
Cc1cccc([N]CC2CC2)c1: Cc1cccc([N-]CC2CC2)c1 | 167.4
Cc1cccc([N]CC=O)c1: Cc1cccc([N-]CC=O)c1 | 194.7
Cc1cccc(N[CH]C=O)c1: Cc1cccc(N[CH-]C=O)c1 | 147.5
Cc1cccc([N]CCN)c1: Cc1cccc([N-]CCN)c1 | 173.3
Cc1cccc(NCC[NH])c1: Cc1cccc(NCC[NH-])c1 | 131.7
Cc1cccc([N]CCO)c1: Cc1cccc([N-]CCO)c1 | 175.9
Cc1cccc(NCC[O])c1: Cc1cccc(NCC[O-])c1 | 236.1
Cc1cccc([N]CCc2ccccc2)c1: Cc1cccc([N-]CCc2ccccc2)c1 | 165.3
Cc1cccc([N]CF)c1: Cc1cccc([N-]CF)c1 | 198.5
Cc1cccc([N]CN(C)C)c1: Cc1cccc([N-]CN(C)C)c1 | 169.3